# Geometry (calculated, isolated molecules, Å, at the energy minimum)

16
C5H7BrO3
H -3.18 0.36 1.53
H 0.03 1.61 0.00
H -0.97 1.17 -1.40
C -1.42 0.06 0.38
Br 3.70 -0.60 -1.82
C 2.39 -1.51 -0.71
H 2.93 -2.00 0.08
C -0.44 0.78 -0.53
O 0.54 -0.10 -1.05
H -1.84 1.46 1.92
O -1.40 -1.14 0.50
H 1.87 -2.21 -1.35
C -2.38 0.96 1.12
O 1.49 -0.09 0.99
C 1.45 -0.50 -0.13
H -2.78 1.73 0.46
SMILES: CC(=O)COC(=O)CBr

20
C6H9NO4
C -0.23 0.59 1.19
N -1.51 -1.87 0.70
H 3.14 0.55 -1.56
H 2.59 -0.62 -2.78
H -1.88 -2.80 0.55
H -1.10 0.23 3.08
H -0.01 1.90 -1.74
O -0.63 1.05 -0.02
C -1.39 0.19 2.04
H 2.22 1.11 -2.95
C 1.08 0.08 -1.45
H -0.85 -1.50 0.04
C 2.33 0.29 -2.25
O 0.60 -1.01 -1.24
C 0.43 1.34 -0.91
C -1.94 -1.22 1.79
O 0.93 0.52 1.50
H 1.19 1.96 -0.43
H -2.22 0.88 1.88
O -2.75 -1.68 2.58
SMILES: CC(=O)COC(=O)CC(N)=O

16
C5H7ClO3
H 0.10 0.73 1.52
C -0.66 -1.88 1.93
O 0.99 0.65 -0.36
H 0.11 -1.91 2.70
O -0.33 -1.68 -0.43
C 0.66 0.04 0.88
H 1.61 -0.20 1.36
H -1.48 -1.27 2.32
H -1.02 -2.87 1.71
Cl -0.81 2.66 -3.16
O -1.14 1.36 -0.48
H 1.33 2.10 -2.34
C -0.14 -1.24 0.67
H 0.46 0.69 -2.96
C -0.06 1.22 -0.98
C 0.36 1.60 -2.38
SMILES: CC(=O)COC(=O)CCl

18
C5H9NO3
H 0.75 1.05 3.09
H 1.80 -2.26 -1.45
H 0.61 -2.45 -2.52
C -1.56 0.88 0.46
H 1.00 1.63 1.42
C -0.13 -0.51 -0.79
H 1.68 0.13 -1.66
C 0.51 0.89 2.05
O -0.58 0.75 -0.57
C -0.98 0.96 1.87
H 0.87 -0.10 1.74
O -1.75 1.09 2.79
H -2.08 1.81 0.26
O -0.48 -1.46 -0.14
C 0.86 -0.53 -1.93
H -2.26 0.05 0.43
H 0.38 -0.08 -2.80
N 1.37 -1.84 -2.27
SMILES: CC(=O)COC(=O)CN

22
C7H10O5
C 1.79 1.69 -2.76
C 0.17 -1.09 -0.04
H 2.73 1.51 -2.24
O -0.39 -0.21 3.95
H -0.13 -2.13 -1.88
H 0.36 -2.04 2.30
O 0.75 -0.36 -2.27
O -0.12 1.47 -1.31
H -1.41 1.73 2.71
C -0.18 -1.11 -1.51
H -1.20 -0.73 -1.64
H -1.39 -2.27 2.49
H 1.57 2.75 -2.78
O -0.85 -1.57 0.68
C 0.70 0.97 -2.03
H -2.24 0.63 1.57
H -0.62 1.18 1.21
H 1.89 1.30 -3.77
C -1.29 0.90 2.03
C -0.62 -1.62 2.09
O 1.21 -0.72 0.42
C -0.73 -0.27 2.79
SMILES: CC(=O)COC(=O)COC(C)=O

17
C5H8O3S
C 0.87 0.86 0.44
O -0.18 1.13 -0.47
H 3.11 -1.77 0.77
O 1.22 -1.14 -0.81
H -2.16 1.54 -1.82
H 1.61 1.65 0.31
H -1.87 -0.15 -2.24
C -1.26 0.35 -0.29
H -3.66 -0.93 -0.31
C 1.53 -0.48 0.16
H 2.05 -1.21 2.08
H 0.51 0.87 1.47
H 3.24 -0.11 1.40
C 2.56 -0.92 1.16
C -2.22 0.52 -1.45
O -1.41 -0.39 0.64
S -3.93 0.17 -1.02
SMILES: CC(=O)COC(=O)CS